Bonds broken and formed, computed (gas phase, 298.15 K, bond dissociation enthalpies in kcal/mol, from a machine-learned potential, ±0.6 kcal/mol)

CC(=O)OC1CCC(C(C)=O)CC1 + chloromethane (CCl) → methyl acetate (COC(C)=O) + CC(=O)C1CCC(Cl)CC1: ΔH 0.9 kcal/mol
  broken: O-C in CC(=O)OC1CCC(C(C)=O)CC1 90.7, C-Cl in chloromethane (CCl) 83.6
  formed: O-C in methyl acetate (COC(C)=O) 87.2, C-Cl in CC(=O)C1CCC(Cl)CC1 86.2